Bond strengths of CCc1nnccc1F (calculated, isolated molecules, 298.15 K, some bonds left out, from a machine-learned potential, ±2 kJ/mol):

| bond | radicals formed | bond dissociation enthalpy (kJ/mol) |
| --- | --- | --- |
| C-F | CCc1[c]ccnn1 + [F] | 518 |
| C-H | CCc1nnc[c]c1F + [H] | 476 |
| C-H | CCc1nn[c]cc1F + [H] | 457 |
| C-H | [CH2]Cc1nnccc1F + [H] | 428 |
| C-C | [CH2]C + Fc1[c]nncc1 | 426 |
| C-C | [CH3] + [CH2]c1nnccc1F | 334 |